Computed geometry and vibrations (gas phase, Å, at the energy minimum):

**CC(O)(O)c1ccc(C#N)cc1, C9H9NO2**

Frequencies (harmonic, cm-1): 42, 71, 129, 175, 223, 260, 285, 317, 326, 365, 399, 410, 468, 497, 525, 549, 559, 591, 653, 669, 750, 799, 860, 862, 928, 967, 985, 1000, 1041, 1060, 1120, 1131, 1188, 1193, 1210, 1220, 1316, 1334, 1349, 1408, 1426, 1436, 1490, 1502, 1547, 1612, 1661, 2280, 3049, 3134, 3153, 3198, 3205, 3212, 3227, 3808, 3824
Zero-point energy: 430.6 kJ/mol
Entropy at 298.15 K (vibrations below 60 cm^-1 counted as 60): 429.2 J/(mol K)
Rotational constants (GHz): 2.720, 0.485, 0.448

21
C9H9NO2
H -2.9327 0.6016 1.2732
H 1.1807 -1.7237 -0.1757
C 1.4157 0.9419 -0.4390
H 0.5522 1.3696 -2.3548
C -0.8102 -1.9557 0.5810
H -0.7694 -3.0345 0.6137
H 2.3284 1.4622 -2.3046
H 2.0298 2.7604 -0.3332
H -0.9779 1.9055 0.4783
H 2.6267 0.3731 0.9496
C -2.0324 0.0989 0.9514
C 0.2215 0.1734 0.0968
C 1.4542 0.9127 -1.9557
C -3.0998 -2.0492 1.4483
O 2.6283 0.3640 -0.0122
C 0.2773 -1.2197 0.1370
C -0.9389 0.8277 0.5038
O 1.3042 2.2580 0.0468
H 1.5251 -0.1127 -2.3104
C -1.9698 -1.2940 0.9895
N -4.0130 -2.6594 1.8164

**CC(O)(O)c1ccc(Cl)cc1, C8H9ClO2**

Frequencies (harmonic, cm-1): 42, 78, 171, 205, 258, 275, 310, 323, 358, 374, 412, 418, 478, 505, 530, 579, 640, 650, 737, 770, 847, 850, 927, 965, 975, 992, 1036, 1060, 1116, 1120, 1132, 1185, 1194, 1208, 1310, 1326, 1347, 1408, 1424, 1436, 1490, 1501, 1533, 1621, 1648, 3048, 3132, 3152, 3194, 3207, 3214, 3226, 3809, 3825
Zero-point energy: 410.1 kJ/mol
Entropy at 298.15 K (vibrations below 60 cm^-1 counted as 60): 418.5 J/(mol K)
Rotational constants (GHz): 2.725, 0.463, 0.429

20
C8H9ClO2
C -0.1321 0.2233 1.4356
Cl -1.0489 -3.4344 2.7411
H -1.4667 1.8674 -1.1074
H 0.3265 -1.4625 -1.4605
H -0.0660 1.2214 1.8402
O 1.5756 0.7789 -1.7115
C 0.1678 0.0054 0.0939
H -0.7340 -0.6727 3.2993
C -0.5816 -2.1136 1.7238
C -0.5054 -0.8353 2.2566
H 1.1226 2.9616 -0.6095
C 0.5335 1.1468 -0.8344
O 0.9398 2.2234 -0.0221
H -0.3256 2.3490 -2.3854
H 2.3194 0.5033 -1.1675
H -0.3489 -3.3555 -0.0067
H -0.9442 0.6938 -2.3302
C -0.6324 1.5399 -1.7224
C -0.2866 -2.3524 0.3879
C 0.0873 -1.2877 -0.4208

**CC(O)(O)c1ccc(F)cc1, C8H9FO2**

Frequencies (harmonic, cm-1): 41, 95, 192, 230, 261, 302, 326, 357, 376, 411, 423, 434, 502, 520, 570, 580, 643, 694, 740, 836, 837, 858, 928, 964, 970, 988, 1035, 1059, 1108, 1130, 1176, 1184, 1206, 1265, 1320, 1324, 1346, 1408, 1429, 1442, 1490, 1502, 1554, 1644, 1660, 3048, 3132, 3153, 3197, 3209, 3217, 3225, 3810, 3824
Zero-point energy: 413.7 kJ/mol
Entropy at 298.15 K (vibrations below 60 cm^-1 counted as 60): 407.0 J/(mol K)
Rotational constants (GHz): 2.725, 0.634, 0.573

20
C8H9FO2
H 0.2367 -0.9897 -1.8361
F 4.0050 0.9631 -0.3901
C 2.7183 0.6128 -0.2268
H -2.1856 1.4464 -0.1031
H -3.3282 0.1113 -0.3846
O -1.6714 -0.5002 1.6392
C 2.0819 -0.0785 -1.2415
C -1.3807 -0.5071 0.2602
C 0.7474 0.5827 1.1152
H 2.6208 -0.3254 -2.1438
C 0.7531 -0.4414 -1.0608
C 0.0782 -0.1193 0.1158
C -2.2946 0.4389 -0.4965
H -1.0322 -2.3999 0.1645
H 0.2289 0.8294 2.0289
H -2.6041 -0.7134 1.7276
H 2.6165 1.4881 1.7171
O -1.6249 -1.7871 -0.2808
C 2.0782 0.9518 0.9499
H -2.0433 0.4376 -1.5544

**CC(O)(O)c1ccco1, C6H8O3**

Frequencies (harmonic, cm-1): 50, 136, 193, 248, 290, 341, 351, 373, 437, 490, 555, 611, 653, 707, 754, 837, 886, 896, 900, 958, 964, 1025, 1068, 1102, 1134, 1178, 1191, 1232, 1270, 1348, 1399, 1424, 1431, 1490, 1503, 1552, 1647, 3055, 3140, 3161, 3263, 3283, 3293, 3810, 3828
Zero-point energy: 355.6 kJ/mol
Entropy at 298.15 K (vibrations below 60 cm^-1 counted as 60): 376.8 J/(mol K)
Rotational constants (GHz): 3.333, 1.264, 1.111

17
C6H8O3
H -1.2574 1.7585 1.0647
O 1.1161 0.9710 0.1996
C -0.9105 -0.3081 0.5998
C 2.1850 -0.1006 -1.4417
O -1.5364 -1.3946 -0.0411
H -0.0292 -1.3449 1.9666
H 2.9286 -0.3529 -2.1759
C -1.7885 0.9260 0.6114
H -2.3465 -1.5704 0.4449
C 0.9631 -0.7944 -1.1600
H 2.9262 1.7472 -0.4284
C 2.2217 0.9535 -0.5922
O -0.6542 -0.6140 1.9527
C 0.3623 -0.1022 -0.1611
H -2.6826 0.7194 1.1987
H 0.5735 -1.6771 -1.6323
H -2.0712 1.1837 -0.4056